Reaction energies (computed, isolated molecules, 298.15 K, ±0.02 eV)

reaction: type | heat of reaction (eV) | ΔG (eV)
NNC1COSC1 + ClCl -> NNC1(Cl)COSC1 + Cl: chlorination of a saturated carbon | -1.433 | -1.391
NNC1COSC1 + ClCl -> NNC1CSOC1Cl + Cl: chlorination of a saturated carbon | -1.356 | -1.329